# Calculated enthalpies of homolysis of CC(C)N1CCC(C(C)(C)C)CC1 (gas phase, 298.15 K, from a machine-learned potential, ±0.02 eV)

bond	radicals formed	enthalpy of homolysis (eV)
C-N	C[CH]C + CC(C)(C)C1CC[N]CC1	3.408
C-C	[CH3] + C[CH]N1CCC(C(C)(C)C)CC1	3.505
C-C	CC(C)N1CC[CH]CC1 + C[C](C)C	3.632
C-C	C[C](C)C1CCN(C(C)C)CC1 + [CH3]	3.723
C-H	CC(C)N1[CH]CC(C(C)(C)C)CC1 + [H]	3.949
C-H	C[C](C)N1CCC(C(C)(C)C)CC1 + [H]	3.994
C-H	CC(C)N1CC[C](C(C)(C)C)CC1 + [H]	4.229
C-H	CC(C)N1C[CH]C(C(C)(C)C)CC1 + [H]	4.335
C-H	[CH2]C(C)N1CCC(C(C)(C)C)CC1 + [H]	4.399
C-H	[CH2]C(C)(C)C1CCN(C(C)C)CC1 + [H]	4.405